Reaction enthalpies from bond strengths, calculated (gas phase, 298.15 K, bond dissociation enthalpies in kJ/mol, ±2 kJ/mol):

O=C1CCCN1C1CC1 + [H][H] -> O=C1CCCN1 + C1CC1; broken N-C in O=C1CCCN1C1CC1 430, H-H in [H][H] 435; formed N-H in O=C1CCCN1 452, C-H in C1CC1 455; ΔH 865 - 907 = -42 kJ/mol

O=CC1CC(=O)N(F)C1 + Cl -> O=CC1CC(=O)N(Cl)C1 + F; broken N-F in O=CC1CC(=O)N(F)C1 293, Cl-H in Cl 431; formed N-Cl in O=CC1CC(=O)N(Cl)C1 266, F-H in F 570; ΔH 724 - 836 = -112 kJ/mol